## Reaction enthalpies from bond strengths, calculated (isolated molecules, 298.15 K, bond dissociation enthalpies in kJ/mol, ±2 kJ/mol)

CC(C)C1CCC(C2CC2)CC1 + hydrogen chloride, Cl -> CC(C)(Cl)C1CCC(C2CC2)CC1 + hydrogen, [H][H]
Broken: C-H in CC(C)C1CCC(C2CC2)CC1 403, Cl-H in hydrogen chloride, Cl 431
Formed: C-Cl in CC(C)(Cl)C1CCC(C2CC2)CC1 354, H-H in hydrogen, [H][H] 435
ΔH = 834 - 789 = 45 kJ/mol

CC(C)C1CCC(C=O)CC1 + chlorine, ClCl -> CC(C)C1CCC(C=O)CC1Cl + hydrogen chloride, Cl
Broken: C-H in CC(C)C1CCC(C=O)CC1 414, Cl-Cl in chlorine, ClCl 242
Formed: C-Cl in CC(C)C1CCC(C=O)CC1Cl 357, H-Cl in hydrogen chloride, Cl 431
ΔH = 656 - 788 = -132 kJ/mol